**Effects of one substituent, calculated (isolated molecules, 298.15 K, ±0.02 eV)**

Bond dissociation enthalpy:

{"substituent": "methyl", "molecule": "COC(=O)c1ccc(C)o1", "product": "COC(=O)c1c[c]c(C)o1 + [H]", "bond_dissociation_enthalpy_ev": 5.207}
{"substituent": "mercapto", "molecule": "COC(=O)c1ccc(S)o1", "product": "COC(=O)c1c[c]c(S)o1 + [H]", "bond_dissociation_enthalpy_ev": 5.226}
{"substituent": "amino", "molecule": "COC(=O)c1ccc(N)o1", "product": "COC(=O)c1c[c]c(N)o1 + [H]", "bond_dissociation_enthalpy_ev": 5.240}
{"substituent": "formyl", "molecule": "COC(=O)c1ccc(C=O)o1", "product": "COC(=O)c1c[c]c(C=O)o1 + [H]", "bond_dissociation_enthalpy_ev": 5.264}
{"substituent": "methylsulfonyloxy", "molecule": "COC(=O)c1ccc(OS(C)(=O)=O)o1", "product": "COC(=O)c1c[c]c(OS(C)(=O)=O)o1 + [H]", "bond_dissociation_enthalpy_ev": 5.292}

{"substituent": "dimethylamino", "molecule": "CN(C)CC#CCc1ccccc1", "product": "CN(C)[CH]C#CCc1ccccc1 + [H]", "bond_dissociation_enthalpy_ev": 3.539}
{"substituent": "acetamido", "molecule": "CC(=O)NCC#CCc1ccccc1", "product": "CC(=O)N[CH]C#CCc1ccccc1 + [H]", "bond_dissociation_enthalpy_ev": 3.572}
{"substituent": "cyano", "molecule": "N#CCC#CCc1ccccc1", "product": "N#C[CH]C#CCc1ccccc1 + [H]", "bond_dissociation_enthalpy_ev": 3.601}
{"substituent": "nitro", "molecule": "O=[N+]([O-])CC#CCc1ccccc1", "product": "O=[N+]([O-])[CH]C#CCc1ccccc1 + [H]", "bond_dissociation_enthalpy_ev": 3.747}
{"substituent": "H", "molecule": "CC#CCc1ccccc1", "product": "[CH2]C#CCc1ccccc1 + [H]", "bond_dissociation_enthalpy_ev": 3.918}

Deprotonation enthalpy:

{"substituent": "carboxymethyl", "molecule": "COCNC(=O)NCC(=O)O", "product": "COC[N-]C(=O)NCC(=O)O", "deprotonation_enthalpy_ev": 14.685}
{"substituent": "hydroxymethyl", "molecule": "COCNC(=O)NCO", "product": "COC[N-]C(=O)NCO", "deprotonation_enthalpy_ev": 15.203}
{"substituent": "benzyl", "molecule": "COCNC(=O)NCc1ccccc1", "product": "COC[N-]C(=O)NCc1ccccc1", "deprotonation_enthalpy_ev": 15.331}
{"substituent": "H", "molecule": "COCNC(N)=O", "product": "COC[N-]C(N)=O", "deprotonation_enthalpy_ev": 15.502}
{"substituent": "ethyl", "molecule": "CCNC(=O)NCOC", "product": "CCNC(=O)[N-]COC", "deprotonation_enthalpy_ev": 15.505}